## Computed vibrations (gas phase, harmonic)

### C[S@](=O)CC=C=Cc1ccc(F)cc1, C11H11FOS

Frequencies (harmonic, cm-1): 12, 34, 55, 101, 102, 139, 211, 220, 243, 288, 302, 336, 360, 400, 422, 426, 464, 515, 571, 594, 636, 644, 696, 724, 779, 786, 834, 842, 858, 865, 899, 948, 961, 967, 987, 1014, 1033, 1112, 1113, 1134, 1162, 1177, 1217, 1251, 1268, 1294, 1320, 1329, 1336, 1425, 1451, 1460, 1470, 1472, 1552, 1639, 1656, 2010, 3046, 3065, 3128, 3147, 3151, 3161, 3166, 3181, 3183, 3215, 3216
Zero-point energy: 501.1 kJ/mol
Entropy at 298.15 K (vibrations below 60 cm^-1 counted as 60): 491.7 J/(mol K)
Rotational constants (GHz): 1.224, 0.275, 0.242

### CC(C)C/N=C/CN(C)C, C8H18N2

Frequencies (harmonic, cm-1): 44, 51, 63, 100, 143, 207, 229, 253, 258, 273, 292, 316, 355, 379, 388, 424, 459, 520, 587, 825, 865, 915, 924, 933, 960, 983, 1019, 1060, 1070, 1081, 1120, 1128, 1161, 1176, 1203, 1207, 1214, 1272, 1295, 1310, 1322, 1355, 1375, 1391, 1406, 1411, 1421, 1444, 1469, 1488, 1489, 1492, 1496, 1500, 1505, 1506, 1510, 1518, 1519, 1728, 2942, 2946, 2953, 2964, 3008, 3022, 3027, 3041, 3052, 3062, 3076, 3082, 3096, 3102, 3112, 3120, 3124, 3129
Zero-point energy: 671.5 kJ/mol
Entropy at 298.15 K (vibrations below 60 cm^-1 counted as 60): 461.4 J/(mol K)
Rotational constants (GHz): 3.285, 0.510, 0.460

### COc1cccc2ncc(Cc3ccc4ccncc4c3)nc12, C19H15N3O

Frequencies (harmonic, cm-1): 7, 20, 33, 80, 93, 120, 136, 178, 181, 207, 230, 268, 280, 314, 331, 364, 392, 400, 441, 467, 471, 482, 496, 515, 519, 538, 582, 599, 614, 657, 661, 690, 717, 746, 764, 770, 795, 799, 818, 845, 864, 869, 886, 890, 898, 928, 948, 953, 967, 986, 986, 987, 997, 1041, 1055, 1089, 1137, 1150, 1161, 1174, 1182, 1189, 1204, 1212, 1232, 1238, 1272, 1280, 1294, 1296, 1322, 1344, 1358, 1365, 1394, 1401, 1429, 1446, 1458, 1477, 1479, 1484, 1507, 1515, 1519, 1531, 1542, 1609, 1615, 1629, 1635, 1656, 1680, 3022, 3052, 3091, 3110, 3144, 3154, 3161, 3163, 3172, 3181, 3190, 3192, 3198, 3216, 3225
Zero-point energy: 787.4 kJ/mol
Entropy at 298.15 K (vibrations below 60 cm^-1 counted as 60): 563.1 J/(mol K)
Rotational constants (GHz): 0.647, 0.114, 0.108

### CC(C)(C)C[C@H](N=O)C(N)=O, C7H14N2O2

Frequencies (harmonic, cm-1): 53, 59, 85, 118, 146, 213, 238, 255, 278, 296, 307, 342, 347, 391, 410, 416, 472, 497, 523, 578, 633, 743, 757, 827, 928, 947, 955, 964, 969, 985, 1036, 1067, 1081, 1123, 1191, 1238, 1278, 1293, 1305, 1355, 1364, 1395, 1403, 1408, 1435, 1480, 1488, 1495, 1498, 1516, 1521, 1531, 1592, 1628, 1773, 3020, 3022, 3025, 3033, 3070, 3096, 3098, 3100, 3108, 3110, 3119, 3140, 3583, 3719
Zero-point energy: 559.1 kJ/mol
Entropy at 298.15 K (vibrations below 60 cm^-1 counted as 60): 460.5 J/(mol K)
Rotational constants (GHz): 1.398, 0.834, 0.657